# Calculated conformers (isolated molecules, atoms numbered as in the SMILES, hydrogens last, ±0.1 kcal/mol)

## C=C[C@H](C[C@H](C=C)[C@H]1CO1)c1ccc(N)cc1

conformer,shape,relative energy (kcal/mol)
1,C1-C2-C3-C4 4°; C2-C3-C4-C5 178°; C3-C4-C5-C6 -64°; C4-C5-C6-C7 121°; C4-C5-C8-C9 -139°,0.00
2,C1-C2-C3-C4 3°; C2-C3-C4-C5 175°; C3-C4-C5-C6 -60°; C4-C5-C6-C7 125°; C4-C5-C8-C9 -18°,1.02
3,C1-C2-C3-C4 -113°; C2-C3-C4-C5 -176°; C3-C4-C5-C6 -60°; C4-C5-C6-C7 -122°; C4-C5-C8-C9 -142°,1.48
4,C1-C2-C3-C4 3°; C2-C3-C4-C5 175°; C3-C4-C5-C6 -72°; C4-C5-C6-C7 -8°; C4-C5-C8-C9 92°,1.57
5,C1-C2-C3-C4 12°; C2-C3-C4-C5 70°; C3-C4-C5-C6 -170°; C4-C5-C6-C7 -7°; C4-C5-C8-C9 -151°,1.90

## C#C[C@@H]1C[C@H]2CCC[C@@H]1C2

conformer,shape,relative energy (kcal/mol)
1,C4 on C5 axial; C3 on C9 axial,0.00
2,differs in other angles,5.93

## C[C@@]1(S)C[C@@H](N)CC[C@]1(S)C#Cn1ncnn1

conformer,shape,relative energy (kcal/mol)
1,C1-C2-S3-H21 -53°; C4-C5-N6-H25 66°; C8-C9-S10-H31 -160°; C1 on C2 equatorial; S3 on C2 axial; N6 on C5 equatorial; S10 on C9 axial; C11 on C9 equatorial,0.00
2,C1-C2-S3-H21 -46°; C4-C5-N6-H25 -178°; C8-C9-S10-H31 53°; C1 on C2 equatorial; S3 on C2 axial; N6 on C5 equatorial; S10 on C9 axial; C11 on C9 equatorial,0.94
3,C1-C2-S3-H21 73°; C4-C5-N6-H25 -176°; C8-C9-S10-H31 -159°; C1 on C2 equatorial; S3 on C2 axial; N6 on C5 equatorial; S10 on C9 axial; C11 on C9 equatorial,1.47
4,C1-C2-S3-H21 77°; C4-C5-N6-H25 -176°; C8-C9-S10-H31 -54°; C1 on C2 equatorial; S3 on C2 axial; N6 on C5 equatorial; S10 on C9 axial; C11 on C9 equatorial,2.20
5,C1-C2-S3-H21 176°; C4-C5-N6-H25 58°; C8-C9-S10-H31 56°; C1 on C2 equatorial; S3 on C2 axial; N6 on C5 equatorial; S10 on C9 axial; C11 on C9 equatorial,3.15